## Computed bond strengths (gas phase, 298.15 K, some bonds left out, from a machine-learned potential, ±0.5 kcal/mol)

### O=C(C[N+](=O)[O-])NCO

bond: radicals formed | bond dissociation enthalpy (kcal/mol)
C-N: [CH2]C(=O)NCO + O=[N+][O-] | 54.5
C-C: O=[C]NCO + [CH2][N+](=O)[O-] | 86.4
C-O: [CH2]NC(=O)C[N+](=O)[O-] + hydroxyl radical, [OH] | 92.5
C-H: O=C(C[N+](=O)[O-])N[CH]O + hydrogen atom, [H] | 93.2
C-H: O=C([CH][N+](=O)[O-])NCO + hydrogen atom, [H] | 96.3
C-N: O=[C]C[N+](=O)[O-] + [NH]CO | 100.6
C-N: [NH]C(=O)C[N+](=O)[O-] + [CH2]O | 100.7
O-H: [O]CNC(=O)C[N+](=O)[O-] + hydrogen atom, [H] | 107.9
N-H: O=C(C[N+](=O)[O-])[N]CO + hydrogen atom, [H] | 111.3

### NNc1nsc(F)n1

N-N: amino radical, [NH2] + [NH]c1nsc(F)n1 | 61.7
N-H: N[N]c1nsc(F)n1 + hydrogen atom, [H] | 78.2
N-H: [NH]Nc1nsc(F)n1 + hydrogen atom, [H] | 82.9
C-N: [NH]N + Fc1n[c]ns1 | 92.6
C-F: NNc1n[c]sn1 + fluorine atom, [F] | 124.0

### N#CCN1C=CC=CC1

C-N: [CH2]C#N + C1=CC[N]C=C1 | 52.2
C-H: N#CCN1[CH]C=CC=C1 + hydrogen atom, [H] | 70.0
C-H: N#C[CH]N1C=CC=CC1 + hydrogen atom, [H] | 79.8
C-C: [C]#N + [CH2]N1C=CC=CC1 | 107.6
C-H: N#CCN1[C]=CC=CC1 + hydrogen atom, [H] | 109.5
C-H: N#CCN1C=C[C]=CC1 + hydrogen atom, [H] | 111.8
C-H: N#CCN1C=CC=[C]C1 + hydrogen atom, [H] | 112.6
C-H: N#CCN1C=[C]C=CC1 + hydrogen atom, [H] | 115.7

### O=C1NCC1O

C-H: O=C1NC[C]1O + hydrogen atom, [H] | 91.7
C-O: O=C1[CH]CN1 + hydroxyl radical, [OH] | 94.4
C-H: O=C1N[CH]C1O + hydrogen atom, [H] | 98.3
N-H: O=C1[N]CC1O + hydrogen atom, [H] | 108.5

### C1=C(C2CC2)C1

C-H: C1=C([C]2CC2)C1 + hydrogen atom, [H] | 94.8
C-H: [CH]1C=C1C1CC1 + hydrogen atom, [H] | 97.0
C-H: [C]1=C(C2CC2)C1 + hydrogen atom, [H] | 108.0
C-H: [CH]1CC1C1=CC1 + hydrogen atom, [H] | 108.7
C-C: [C]1=CC1 + [CH]1CC1 | 110.6

### COCCC(=S)OC

C-O: COCCC([O])=S + methyl radical, [CH3] | 62.9
C-C: [CH2]OC + [CH2]C(=S)OC | 76.2
C-O: methyl radical, [CH3] + COC(=S)CC[O] | 84.2
C-O: methoxy radical, C[O] + [CH2]CC(=S)OC | 86.4
C-H: COC[CH]C(=S)OC + hydrogen atom, [H] | 88.8
C-C: [CH2]COC + CO[C]=S | 90.4
C-H: CO[CH]CC(=S)OC + hydrogen atom, [H] | 95.3
C-O: COCC[C]=S + methoxy radical, C[O] | 96.1
C-H: [CH2]OCCC(=S)OC + hydrogen atom, [H] | 96.6
C-H: [CH2]OC(=S)CCOC + hydrogen atom, [H] | 99.4